## Conformers, computed (isolated molecules, atoms numbered as in the SMILES, hydrogens last, from a machine-learned potential, ±0.1 kcal/mol)

### N#Cc1ccc2nc(C=O)[nH]c2c1

| conformer | shape | ΔE (kcal/mol) |
| --- | --- | --- |
| 1 | N7-C8-C9-O10 -180° | 0.00 |
| 2 | N7-C8-C9-O10 0° | 6.83 |

### N#Cc1ccc2nc(CO)[nH]c2c1

| conformer | shape | ΔE (kcal/mol) |
| --- | --- | --- |
| 1 | N7-C8-C9-O10 180°; C8-C9-O10-H18 179° | 0.00 |
| 2 | N7-C8-C9-O10 -153°; C8-C9-O10-H18 78° | 0.22 |

### N#Cc1ccc2nc(Cc3ccccc3)[nH]c2c1

| conformer | shape | ΔE (kcal/mol) |
| --- | --- | --- |
| 1 | N7-C8-C9-C10 150°; C8-C9-C10-C11 -79° | 0.00 |
| 2 | N7-C8-C9-C10 157°; C8-C9-C10-C11 101° | 0.00 |

### N#Cc1ccc2nc(O)[nH]c2c1

| conformer | shape | ΔE (kcal/mol) |
| --- | --- | --- |
| 1 | N7-C8-O9-H15 0° | 0.00 |
| 2 | N7-C8-O9-H15 -180° | 6.76 |

### N#Cc1ccc2nc(S)[nH]c2c1

| conformer | shape | ΔE (kcal/mol) |
| --- | --- | --- |
| 1 | N7-C8-S9-H15 -1° | 0.00 |
| 2 | N7-C8-S9-H15 -180° | 1.52 |

### N#Cc1nc2ccc(C(N)=O)cc2[nH]1

| conformer | shape | ΔE (kcal/mol) |
| --- | --- | --- |
| 1 | C7-C8-C9-N10 -19°; C8-C9-N10-H17 -21° | 0.00 |
| 2 | C7-C8-C9-N10 158°; C8-C9-N10-H17 -172° | 0.96 |